**Torsional profiles of CS(=O)(=O)[C@@H]1CCOC1=O, computed (gas phase, the rest relaxed at each angle, atoms numbered as in the SMILES, hydrogens last, machine-learned potential, ±0.4 kJ/mol)**

C1-S2-C5-C6 angle (degrees): relative energy (kJ/mol)
-150: 12.0
-120: 24.9
-90: 22.9
-60: 23.3
-30: 33.7
0: 42.7
30: 35.5
60: 23.4
90: 19.5
120: 15.7
150: 6.1
180: 0.0